Enthalpies of isomers, calculated (gas phase, 298.15 K):

**C6H11F3N2 (±0.009 eV)**

isomer	enthalpy above the lowest of these (eV)
CN[C@H]1NCC[C@@H]1C(F)(F)F	0.000
CN[C@H]1NCC[C@H]1C(F)(F)F	0.087

**C14H24N4O3 (±0.04 eV)**

isomer	enthalpy above the lowest of these (eV)
CC(=O)N[C@H]1C[C@H]2[C@@H](CC[C@@H]2NC(C)=O)[C@@H](C(=O)NN)C1	0.000
CC(=O)N[C@H](c1nnc([C@H](C)CO)cc1C(C)C)[C@@H](N)O	1.129
CNC1(NC)CC[C@]1(C=O)/N=C/[C@H]1CCCN(C(=O)O)C1	2.080
CN[C@H]1[C@@H](/C=N/O)CN[C@H]1/N=C/[C@@H]1CCC[C@@H]1C(=O)OC	3.362
COC(=O)[C@H]1CCN(CC[C@H](CN(C)C)n2ccnc2)O1	3.547

**C12H20N2O (±0.011 eV)**

isomer	enthalpy above the lowest of these (eV)
CC(=O)N[C@]12CC[C@H]1C[C@H]1CCC[C@H]1N2	0.000
CC(=O)N[C@]12CC[C@H]1C[C@@H]1CCC[C@H]1N2	0.031
CC(=O)N[C@]12CC[C@H]1C[C@@H]1CCC[C@@H]1N2	0.080
CC(=O)N[C@]12CC[C@H]1C[C@H]1CCC[C@@H]1N2	0.109